**Calculated electron affinities of radicals (isolated molecules, 298.15 K, ±0.5 kcal/mol)**

radical: anion; electron affinity (kcal/mol)
C1CC2NCCC2[N]1: C1CC2NCCC2[N-]1; 21.3
CCC(Br)CC[O]: CCC(Br)CC[O-]; 52.2
NCC(O)=CC(=O)C[S]: NCC(O)=CC(=O)C[S-]; 61.6
[CH2]S(=O)(=O)CC(O)Br: [CH2-]S(=O)(=O)CC(O)Br; 63.3
NCC([O])=CC(=O)CS: NCC([O-])=CC(=O)CS; 76.0